Computed geometry (gas phase, Å, at the energy minimum):

15
C5H5NO4
O -1.268 0.548 -1.384
O 1.526 -1.675 -1.091
C -1.821 -0.698 -0.954
H 0.616 1.385 3.169
O 1.860 1.244 -0.323
C 1.105 0.373 0.029
H 1.573 2.006 1.845
C 0.741 -0.777 -0.921
H -2.690 -1.022 -1.511
H -1.817 -0.858 0.114
N 0.946 1.318 2.225
O -0.251 -0.569 1.745
C 0.520 0.321 1.439
H -0.499 -0.950 -2.710
C -0.540 -0.645 -1.672
SMILES: NC(=O)C(=O)C(=O)[C@H]1CO1